Geometry and vibrations (computed, isolated molecules, Å, at the energy minimum)

CC(C)(C)/C=C(/c1cccs1)C1CC1, C13H18S

32
CC(C)(C)/C=C(/c1cccs1)C1CC1
H 1.014 -2.819 2.031
C -0.307 -0.086 0.306
C 0.333 -1.982 1.999
H 0.850 -1.271 -2.741
H 2.517 -0.688 -2.816
C -3.829 -0.355 1.644
C -2.655 -0.878 1.036
H 3.198 1.388 -1.561
H 2.003 2.306 -0.638
C -1.658 0.052 0.901
H 0.082 0.979 -3.531
H 2.592 0.765 -0.025
H -4.726 -0.929 1.822
H 1.762 -0.623 3.032
H -2.557 -1.894 0.685
C 2.312 1.302 -0.929
C 1.642 -0.785 -2.171
C 1.188 0.601 -1.700
C 0.708 -0.839 1.085
S -2.165 1.572 1.533
C 0.781 -0.681 2.586
H 1.661 -0.956 0.598
H 1.761 1.530 -3.574
H 1.905 -1.440 -1.343
C -3.704 0.966 1.970
H -0.936 1.043 -1.298
H 0.024 -0.063 3.048
H 0.554 2.443 -2.662
H -4.432 1.609 2.434
C -0.083 0.523 -0.872
C 0.876 1.440 -2.943
H -0.711 -2.232 2.096

Vibrational wavenumbers, cm⁻¹: 20, 40, 69, 86, 122, 150, 182, 206, 213, 250, 273, 292, 298, 303, 368, 378, 438, 458, 469, 537, 611, 616, 653, 696, 708, 760, 763, 790, 843, 850, 854, 870, 890, 916, 918, 942, 948, 954, 963, 1005, 1052, 1055, 1058, 1060, 1084, 1092, 1120, 1143, 1208, 1214, 1231, 1246, 1250, 1285, 1301, 1353, 1382, 1401, 1402, 1425, 1434, 1468, 1477, 1486, 1491, 1492, 1505, 1510, 1511, 1524, 1567, 1679, 3025, 3030, 3034, 3101, 3102, 3105, 3109, 3127, 3128, 3134, 3144, 3155, 3209, 3222, 3223, 3235, 3252, 3254
Zero-point energy: 722.5 kJ/mol
Entropy at 298.15 K (vibrations below 60 cm^-1 counted as 60): 505.8 J/(mol K)
Rotational constants (GHz): 0.944, 0.405, 0.342

CC(C)(C)/C=C(\c1cccs1)C1CC1, C13H18S

32
CC(C)(C)/C=C(\c1cccs1)C1CC1
C -1.077 2.883 1.450
H -3.564 -0.138 -2.490
C -2.634 0.245 -2.101
C 0.926 -0.240 0.891
H -2.672 -0.607 -0.055
C -0.522 1.520 1.777
H -0.751 3.711 2.060
H 3.430 -0.158 -0.063
H -0.241 -2.382 -0.478
C 1.572 -1.287 0.010
H 0.284 -1.290 -1.761
H -2.248 1.960 3.102
C -2.158 0.001 -0.784
C 2.139 -2.368 0.937
C 0.631 -1.968 -0.985
H -2.715 1.401 1.429
C -1.779 1.025 -2.828
H 1.341 -2.850 1.502
H 2.849 -1.942 1.647
H 2.656 -3.131 0.355
C -0.136 0.560 0.705
C -0.945 0.582 -0.533
H 1.164 -2.787 -1.470
C -1.966 1.846 2.066
H -1.891 1.368 -3.842
S -0.400 1.460 -1.912
H 1.447 -0.103 1.837
H -1.238 3.114 0.407
C 2.732 -0.635 -0.752
H 0.123 1.476 2.644
H 3.278 -1.388 -1.323
H 2.362 0.122 -1.443

Vibrational wavenumbers, cm⁻¹: 40, 53, 75, 80, 118, 143, 154, 231, 263, 271, 288, 294, 295, 320, 366, 380, 433, 482, 504, 516, 573, 592, 664, 706, 711, 761, 766, 788, 833, 848, 863, 872, 891, 917, 933, 945, 946, 959, 964, 1004, 1052, 1052, 1057, 1064, 1081, 1092, 1122, 1133, 1200, 1205, 1229, 1243, 1251, 1263, 1311, 1365, 1391, 1396, 1401, 1410, 1430, 1468, 1482, 1484, 1490, 1491, 1507, 1509, 1512, 1523, 1569, 1691, 3022, 3026, 3033, 3098, 3101, 3104, 3108, 3110, 3112, 3134, 3146, 3150, 3166, 3210, 3225, 3234, 3246, 3253
Zero-point energy: 722.5 kJ/mol
Entropy at 298.15 K (vibrations below 60 cm^-1 counted as 60): 503.0 J/(mol K)
Rotational constants (GHz): 0.765, 0.531, 0.393